Calculated geometry and vibrations (gas phase, Å, at the energy minimum):

CC(=O)CC(=N)OCS, C5H9NO2S:

Vibrational wavenumbers, cm⁻¹: 26, 48, 85, 113, 123, 188, 292, 309, 350, 368, 423, 450, 569, 585, 689, 732, 801, 841, 867, 902, 952, 992, 1016, 1062, 1068, 1124, 1189, 1235, 1307, 1332, 1363, 1399, 1428, 1445, 1470, 1475, 1486, 1713, 1784, 2712, 3040, 3047, 3086, 3102, 3118, 3168, 3174, 3509
Zero-point energy: 368 kJ/mol
Entropy at 298.15 K (vibrations below 60 cm^-1 counted as 60): 426.1 J/(mol K)
Rotational constants (GHz): 3.563, 0.582, 0.554

18
C5H9NO2S
C 1.301 0.452 -1.352
O -0.847 -0.864 1.381
N -0.651 1.346 0.823
O 1.191 1.659 -1.343
C 0.703 -0.451 -0.293
C 2.066 -0.263 -2.434
H 1.532 -0.857 0.294
H 2.777 -0.965 -1.999
H -0.121 1.937 0.189
H -1.963 -1.328 2.981
S -3.449 -0.123 1.609
C -1.835 -0.472 2.327
H 1.370 -0.842 -3.042
H 0.253 -1.318 -0.779
H -3.115 1.092 1.161
C -0.305 0.142 0.654
H 2.582 0.459 -3.058
H -1.489 0.395 2.881

Cc1ncnc(Cl)c1O, C5H5ClN2O:

Vibrational wavenumbers, cm⁻¹: 89, 109, 229, 242, 290, 301, 410, 454, 513, 543, 561, 578, 667, 772, 850, 896, 960, 1005, 1063, 1195, 1226, 1242, 1301, 1325, 1415, 1439, 1475, 1487, 1496, 1602, 1626, 3051, 3116, 3167, 3209, 3760
Zero-point energy: 261 kJ/mol
Entropy at 298.15 K (vibrations below 60 cm^-1 counted as 60): 372.2 J/(mol K)
Rotational constants (GHz): 2.421, 1.220, 0.815

14
C5H5ClN2O
H -2.219 1.049 0.694
N 0.021 -1.135 1.127
H -0.888 1.876 1.477
C 0.152 0.407 -0.671
C -1.324 0.894 1.296
N 1.426 -1.607 -0.735
O -0.245 1.579 -1.209
H 1.186 -2.820 0.906
C 1.048 -0.465 -1.272
C 0.887 -1.887 0.450
C -0.355 0.019 0.573
H 0.197 1.687 -2.060
H -1.591 0.429 2.239
Cl 1.704 -0.026 -2.815

CC(C)(C)CO[SiH2]c1ccncc1, C10H17NOSi:

Vibrational wavenumbers, cm⁻¹: 13, 30, 42, 86, 110, 155, 173, 211, 230, 262, 276, 314, 324, 334, 369, 391, 405, 407, 467, 491, 647, 677, 706, 741, 764, 772, 817, 847, 904, 913, 940, 946, 956, 958, 966, 971, 987, 1005, 1006, 1056, 1084, 1097, 1104, 1126, 1154, 1238, 1244, 1247, 1261, 1308, 1338, 1348, 1399, 1401, 1411, 1433, 1436, 1485, 1492, 1496, 1501, 1513, 1517, 1522, 1529, 1578, 1632, 2228, 2279, 2989, 3024, 3026, 3032, 3040, 3097, 3100, 3102, 3108, 3115, 3125, 3166, 3167, 3182, 3186
Zero-point energy: 661 kJ/mol
Entropy at 298.15 K (vibrations below 60 cm^-1 counted as 60): 500.6 J/(mol K)
Rotational constants (GHz): 1.284, 0.369, 0.324

30
C10H17NOSi
C -0.496 -0.556 1.097
H 0.644 -2.092 3.001
H 1.815 -1.845 1.698
H 1.993 0.419 0.562
O -1.251 0.563 0.641
H 0.607 1.469 -1.472
C -1.373 -0.581 -3.278
H -0.685 1.412 2.994
H 2.313 1.150 2.138
C 0.251 0.834 -2.273
H -1.173 -1.275 1.568
H -0.768 -1.365 -5.188
C -1.008 0.229 -2.202
C 1.058 0.610 -3.380
H 1.000 1.770 1.131
C -0.112 0.539 3.302
H -0.791 -0.159 3.795
H -3.117 -0.594 -0.723
C 1.318 -1.366 2.543
Si -2.129 0.508 -0.735
H -0.006 -1.050 0.249
H -2.326 -1.093 -3.293
C 0.562 -0.116 2.101
H 0.635 0.855 4.031
H -2.810 1.808 -0.823
C 1.524 0.866 1.441
H 2.080 -1.106 3.278
H 2.036 1.070 -3.446
C -0.497 -0.740 -4.347
N 0.705 -0.163 -4.412

NCC[C@H](F)C(=O)O, C4H8FNO2:

Vibrational wavenumbers, cm⁻¹: 65, 90, 207, 238, 268, 289, 322, 377, 453, 607, 689, 753, 802, 887, 908, 927, 976, 1016, 1042, 1089, 1123, 1171, 1282, 1325, 1338, 1366, 1375, 1395, 1437, 1490, 1502, 1516, 1659, 1826, 3035, 3050, 3096, 3122, 3125, 3230, 3501, 3588
Zero-point energy: 344 kJ/mol
Entropy at 298.15 K (vibrations below 60 cm^-1 counted as 60): 372.1 J/(mol K)
Rotational constants (GHz): 2.986, 1.583, 1.370

16
C4H8FNO2
H 1.145 -0.583 1.070
C 0.284 0.088 1.080
N -0.982 -1.295 -0.547
H 1.098 2.046 0.623
H -1.164 -1.404 1.579
C 0.553 1.251 0.122
H -0.011 -0.289 -1.634
C -1.002 -0.673 0.784
C 1.391 0.881 -1.102
H 0.205 0.483 2.093
H -1.918 -1.553 -0.827
O 2.524 1.274 -1.205
H -1.834 0.026 0.806
O 0.810 0.114 -2.015
H -0.439 -2.149 -0.529
F -0.662 1.783 -0.300

C[P@](C[C@H](O)C1CCCCCC1)c1ccccc1, C16H25OP:

Vibrational wavenumbers, cm⁻¹: 30, 43, 62, 74, 82, 122, 144, 162, 170, 201, 205, 217, 231, 256, 276, 285, 314, 323, 350, 382, 395, 404, 411, 485, 486, 490, 516, 618, 625, 696, 710, 715, 730, 753, 757, 794, 834, 842, 863, 867, 889, 903, 906, 912, 937, 940, 979, 994, 1009, 1016, 1023, 1044, 1046, 1057, 1063, 1075, 1096, 1105, 1124, 1132, 1141, 1174, 1179, 1201, 1204, 1222, 1229, 1238, 1278, 1284, 1306, 1307, 1315, 1323, 1338, 1342, 1351, 1373, 1379, 1392, 1396, 1402, 1409, 1414, 1426, 1455, 1467, 1472, 1474, 1487, 1491, 1494, 1499, 1501, 1514, 1518, 1618, 1634, 3006, 3010, 3015, 3020, 3022, 3024, 3026, 3028, 3030, 3048, 3050, 3056, 3062, 3069, 3077, 3079, 3081, 3117, 3130, 3165, 3171, 3184, 3193, 3205, 3818
Zero-point energy: 999 kJ/mol
Entropy at 298.15 K (vibrations below 60 cm^-1 counted as 60): 574.9 J/(mol K)
Rotational constants (GHz): 0.455, 0.342, 0.235

43
C16H25OP
C 0.548 -0.984 -2.279
H -3.845 2.393 0.963
H -1.071 1.595 -4.489
C 1.307 0.429 2.957
H 2.187 -1.520 2.971
H 3.361 -0.233 2.929
H 0.529 -2.375 1.377
O 1.927 -2.653 -1.195
H -1.732 3.673 0.814
H -0.530 -1.902 0.062
H -0.748 0.445 3.597
H 0.942 0.300 0.050
C -0.663 0.627 -4.204
P 0.299 0.812 -2.647
C 1.283 -0.733 0.177
C -2.256 0.555 -1.400
H -2.416 -0.323 -2.014
H -1.480 -0.088 -4.109
C -0.885 2.394 -0.690
H 1.570 0.838 3.934
C -3.255 0.957 -0.522
H -4.176 0.394 -0.460
H 1.147 -3.120 -0.886
H 0.043 -1.112 3.721
H 2.540 -0.783 -1.552
H -1.018 0.250 1.215
C -0.720 -0.646 1.765
C -1.882 2.800 0.194
C -1.056 1.267 -1.497
C -3.069 2.082 0.278
H 0.039 2.954 -0.756
C 2.400 -0.548 2.518
C 1.614 -1.261 -1.223
C -0.065 -0.232 3.079
H -1.643 -1.182 1.997
H 0.009 0.291 -4.993
H 1.257 1.280 2.270
H -0.401 -1.463 -2.019
C 2.571 -0.710 1.007
C 0.136 -1.508 0.836
H 3.120 -1.633 0.811
H 0.889 -1.436 -3.213
H 3.191 0.107 0.627

O=[N+]([O-])c1ccc(CSCc2ccccc2)cc1, C14H13NO2S:

Vibrational wavenumbers, cm⁻¹: 16, 23, 40, 48, 65, 85, 116, 163, 214, 233, 289, 315, 340, 345, 406, 412, 420, 474, 495, 529, 572, 626, 634, 641, 696, 706, 715, 738, 770, 784, 818, 825, 845, 853, 862, 873, 875, 923, 951, 987, 990, 999, 1008, 1018, 1035, 1050, 1098, 1119, 1133, 1168, 1175, 1194, 1198, 1199, 1222, 1227, 1268, 1282, 1334, 1334, 1347, 1362, 1386, 1441, 1464, 1470, 1489, 1532, 1533, 1584, 1632, 1647, 1652, 1654, 3050, 3052, 3102, 3105, 3172, 3178, 3188, 3188, 3193, 3197, 3208, 3233, 3234
Zero-point energy: 634 kJ/mol
Entropy at 298.15 K (vibrations below 60 cm^-1 counted as 60): 535.1 J/(mol K)
Rotational constants (GHz): 0.700, 0.208, 0.173

31
C14H13NO2S
H -2.033 2.488 1.200
C -1.499 -0.678 0.131
C 2.378 -1.834 -1.206
C -2.486 -0.664 2.300
H -0.585 0.752 -1.819
C -1.983 -1.381 1.228
O -3.410 -0.738 4.409
C 2.879 -1.561 -2.472
C 1.513 1.640 0.056
C 2.938 -0.243 -2.921
C 1.935 -0.793 -0.393
H 3.328 -0.024 -3.905
C 1.991 0.527 -0.834
H -1.092 -1.219 -0.713
H -2.919 1.241 3.169
O -2.948 -2.616 3.434
H 3.222 -2.365 -3.107
C -2.034 1.407 1.207
C -1.521 0.715 0.107
H -1.795 2.013 -1.582
H 1.128 1.238 0.993
H 1.540 -1.009 0.592
N -2.987 -1.395 3.469
H 2.326 2.325 0.299
S 0.254 2.702 -0.700
H 2.526 1.814 -2.464
C 2.495 0.792 -2.109
C -2.522 0.724 2.310
H -1.971 -2.459 1.264
H 2.328 -2.853 -0.850
C -0.996 1.454 -1.093